Enthalpies of isomers of C6H8O5, calculated (gas phase, 298.15 K, ±0.02 eV)

isomer: enthalpy above the lowest of these (eV)
O=C(CO)CCC(=O)C(=O)O: 0.705
O=C[C@@H](CCC(=O)O)C(=O)O: 0.000
CC(=O)OC/C=C/C(=O)OO: 3.223